# Proton affinities of NNc1nnn(C=O)n1, calculated (gas phase, 298.15 K, from a machine-learned potential, ±2 kJ/mol)

ion formed           atom  proton affinity (kJ/mol)
NNc1nn(C=O)n[nH+]1   N     867
NNc1nnn(C=O)[nH+]1   N     844
[NH3+]Nc1nnn(C=O)n1  N     825
NNc1nnn(C=[OH+])n1   O     804
NNc1n[nH+]n(C=O)n1   N     800
N[NH2+]c1nnn(C=O)n1  N     796